**Conformers (computed, isolated molecules, atoms numbered as in the SMILES, hydrogens last, from a machine-learned potential, ±0.004 eV)**

CC(=O)Oc1ccnc(Cc2ccccc2)n1:

conformer: shape, relative energy (eV)
1: C1-C2-O4-C5 -177°; C2-O4-C5-C6 46°; N8-C9-C10-C11 91°; C9-C10-C11-C12 89°, 0.000
2: C1-C2-O4-C5 -168°; C2-O4-C5-C6 -123°; N8-C9-C10-C11 88°; C9-C10-C11-C12 69°, 0.000
3: C1-C2-O4-C5 180°; C2-O4-C5-C6 -45°; N8-C9-C10-C11 90°; C9-C10-C11-C12 -80°, 0.003
4: C1-C2-O4-C5 -178°; C2-O4-C5-C6 50°; N8-C9-C10-C11 -91°; C9-C10-C11-C12 87°, 0.003

CC(=O)N[C@H]1CCN[C@]2(O)OC[C@](C#N)(CN)CC[C@H]12:

1: C1-C2-N4-C5 -180°; C2-N4-C5-C6 81°; N8-C9-O10-H31 -46°; C12-C13-C16-N17 177°; C13-C16-N17-H36 170°; N4 on C5 axial; O10 on C9 axial; O11 on C9 equatorial; C19 on C20 axial; hydrogen bond N4-H···O10 2.10 Å, 0.000
2: C1-C2-N4-C5 -179°; C2-N4-C5-C6 79°; N8-C9-O10-H31 -46°; C12-C13-C16-N17 174°; C13-C16-N17-H36 61°; N4 on C5 axial; O10 on C9 axial; O11 on C9 equatorial; C19 on C20 axial; hydrogen bond N4-H···O10 2.10 Å, 0.003
3: C1-C2-N4-C5 -178°; C2-N4-C5-C6 79°; N8-C9-O10-H31 -62°; C12-C13-C16-N17 -62°; C13-C16-N17-H36 -63°; N4 on C5 axial; O10 on C9 axial; O11 on C9 equatorial; C19 on C20 axial; hydrogen bond N4-H···O10 2.08 Å, 0.048
4: C1-C2-N4-C5 179°; C2-N4-C5-C6 81°; N8-C9-O10-H31 -47°; C12-C13-C16-N17 -65°; C13-C16-N17-H36 -173°; N4 on C5 axial; O10 on C9 axial; O11 on C9 equatorial; C19 on C20 axial; hydrogen bond N4-H···O10 2.10 Å, 0.064
5: C1-C2-N4-C5 -176°; C2-N4-C5-C6 122°; N8-C9-O10-H31 -48°; C12-C13-C16-N17 173°; C13-C16-N17-H36 65°, 0.136

CC(=O)N[C@H]1CCN[C@]2(O)OC[C@@](C#N)(CN)CC[C@H]12:

1: C1-C2-N4-C5 173°; C2-N4-C5-C6 167°; N8-C9-O10-H31 -38°; C12-C13-C16-N17 -177°; C13-C16-N17-H36 -61°, 0.000
2: C1-C2-N4-C5 169°; C2-N4-C5-C6 159°; N8-C9-O10-H31 -53°; C12-C13-C16-N17 -57°; C13-C16-N17-H36 -73°; N4 on C5 axial; O10 on C9 axial; O11 on C9 equatorial; C19 on C20 axial, 0.017
3: C1-C2-N4-C5 167°; C2-N4-C5-C6 156°; N8-C9-O10-H31 -52°; C12-C13-C16-N17 -173°; C13-C16-N17-H36 57°; N4 on C5 axial; O10 on C9 axial; O11 on C9 equatorial; C19 on C20 axial, 0.056
4: C1-C2-N4-C5 172°; C2-N4-C5-C6 167°; N8-C9-O10-H31 -39°; C12-C13-C16-N17 178°; C13-C16-N17-H36 160°, 0.068
5: C1-C2-N4-C5 -173°; C2-N4-C5-C6 83°; N8-C9-O10-H31 -46°; C12-C13-C16-N17 -179°; C13-C16-N17-H36 70°, 0.072

CC(=O)N[C@H]1CCN[C@]2(O)OC[C@@](C#N)(CN)CC[C@@H]12:

1: C1-C2-N4-C5 -177°; C2-N4-C5-C6 84°; N8-C9-O10-H31 -54°; C12-C13-C16-N17 -172°; C13-C16-N17-H36 -60°; N4 on C5 axial; O10 on C9 axial; O11 on C9 equatorial; C19 on C20 equatorial; hydrogen bond N4-H···O10 2.09 Å, 0.000
2: C1-C2-N4-C5 176°; C2-N4-C5-C6 133°; N8-C9-O10-H31 -34°; C12-C13-C16-N17 -54°; C13-C16-N17-H36 172°, 0.003
3: C1-C2-N4-C5 179°; C2-N4-C5-C6 92°; N8-C9-O10-H31 -59°; C12-C13-C16-N17 55°; C13-C16-N17-H36 84°; N4 on C5 axial; O10 on C9 axial; O11 on C9 equatorial; C19 on C20 equatorial; hydrogen bond N4-H···O10 2.09 Å, 0.014
4: C1-C2-N4-C5 -178°; C2-N4-C5-C6 88°; N8-C9-O10-H31 -56°; C12-C13-C16-N17 177°; C13-C16-N17-H36 161°; N4 on C5 axial; O10 on C9 axial; O11 on C9 equatorial; C19 on C20 equatorial; hydrogen bond N4-H···O10 2.10 Å, 0.071